**Calculated enthalpies of homolysis (isolated molecules, 298.15 K, ±0.4 kcal/mol)**

COC=CCC(C)=O:

bond	radicals formed	enthalpy of homolysis (kcal/mol)
C-O	methyl radical ([CH3]) + CC(=O)CC=C[O]	60.1
C-O	methoxy radical (C[O]) + [CH]=CCC(C)=O	100.4
C-C	[CH]=COC + [CH2]C(C)=O	95.5
C-C	[CH2]C=COC + acetyl radical (C[C]=O)	68.0
C-C	COC=CC[C]=O + methyl radical ([CH3])	84.1
C-H	[CH2]OC=CCC(C)=O + hydrogen atom ([H])	97.6
C-H	CO[C]=CCC(C)=O + hydrogen atom ([H])	109.3
C-H	COC=[C]CC(C)=O + hydrogen atom ([H])	110.5
C-H	COC=C[CH]C(C)=O + hydrogen atom ([H])	78.1
C-H	[CH2]C(=O)CC=COC + hydrogen atom ([H])	96.1

COC=CCl:

bond	radicals formed	enthalpy of homolysis (kcal/mol)
C-O	methyl radical ([CH3]) + [O]C=CCl	58.5
C-O	methoxy radical (C[O]) + [CH]=CCl	99.3
C-Cl	[CH]=COC + chlorine atom ([Cl])	93.5
C-H	[CH2]OC=CCl + hydrogen atom ([H])	98.0
C-H	CO[C]=CCl + hydrogen atom ([H])	108.6
C-H	COC=[C]Cl + hydrogen atom ([H])	109.9